**Computed tautomers (gas phase, 298.15 K, ±2 kJ/mol)**

| tautomer A | tautomer B | ΔH (A to B) (kJ/mol) | ΔG (A to B) (kJ/mol) |
| --- | --- | --- | --- |
| CC(C)N1CCC(=[N+]([O-])O)CC1 | CC(C)N1CCC([N+](=O)[O-])CC1 | -49.4 | -49.5 |
| CCC1CCN(C(=N)O)CC1 | CCC1CCN(C(N)=O)CC1 | -63.0 | -62.6 |
| C=C(O)NN1CCC(CC)CC1 | CCC1CCN(NC(C)=O)CC1 | -89.0 | -92.9 |
| CCC1CCN(N=C(C)O)CC1 | CCC1CCN(NC(C)=O)CC1 | -18.5 | -21.6 |
| C=C(O)ON1CCC(CC)CC1 | CCC1CCN(OC(C)=O)CC1 | -89.9 | -94.0 |
| CCN1CCC(=C(O)OC)CC1 | CCN1CCC(C(=O)OC)CC1 | -116.8 | -115.0 |
| CCN1CCC(=CO)CC1 | CCN1CCC(C=O)CC1 | -33.1 | -33.6 |